Conformers, calculated (isolated molecules, atoms numbered as in the SMILES, hydrogens last, ±0.4 kJ/mol)

ON[C@H]1C[C@@H](SCNCc2ccccc2)CCS1

conformer,shape,ΔE (kJ/mol)
1,H19-O1-N2-C3 115°; O1-N2-C3-C4 160°; C4-C5-S6-C7 41°; C5-S6-C7-N8 58°; S6-C7-N8-C9 -175°; N2 on C3 equatorial; S6 on C5 equatorial,0.00
2,H19-O1-N2-C3 -124°; O1-N2-C3-C4 179°; C4-C5-S6-C7 -176°; C5-S6-C7-N8 -106°; S6-C7-N8-C9 161°; N2 on C3 equatorial; S6 on C5 equatorial,0.43
3,H19-O1-N2-C3 -116°; O1-N2-C3-C4 -48°; C4-C5-S6-C7 -145°; C5-S6-C7-N8 -62°; S6-C7-N8-C9 -70°; N2 on C3 equatorial; S6 on C5 equatorial,3.17
4,H19-O1-N2-C3 -48°; O1-N2-C3-C4 -64°; C4-C5-S6-C7 -164°; C5-S6-C7-N8 63°; S6-C7-N8-C9 -171°,6.04
5,H19-O1-N2-C3 124°; O1-N2-C3-C4 59°; C4-C5-S6-C7 -161°; C5-S6-C7-N8 61°; S6-C7-N8-C9 70°,7.82

C=CCNc1nncc(C(=O)O)n1

conformer,shape,ΔE (kJ/mol)
1,C1-C2-C3-N4 3°; C2-C3-N4-C5 -83°; C3-N4-C5-N6 -13°; C8-C9-C10-O11 -1°; C9-C10-O12-H21 0°; hydrogen bond O12-H···N13 2.03 Å,0.00
2,C1-C2-C3-N4 -119°; C2-C3-N4-C5 -79°; C3-N4-C5-N6 -10°; C8-C9-C10-O11 -1°; C9-C10-O12-H21 0°; hydrogen bond O12-H···N13 2.02 Å,0.08
3,C1-C2-C3-N4 -126°; C2-C3-N4-C5 74°; C3-N4-C5-N6 -178°; C8-C9-C10-O11 -4°; C9-C10-O12-H21 0°; hydrogen bond O12-H···N13 2.00 Å,0.32
4,C1-C2-C3-N4 112°; C2-C3-N4-C5 -76°; C3-N4-C5-N6 -13°; C8-C9-C10-O11 0°; C9-C10-O12-H21 0°; hydrogen bond O12-H···N13 2.03 Å,1.76
5,C1-C2-C3-N4 -12°; C2-C3-N4-C5 163°; C3-N4-C5-N6 -10°; C8-C9-C10-O11 0°; C9-C10-O12-H21 0°; hydrogen bond O12-H···N13 2.03 Å,2.58

C/N=C(/COC)Cc1ccccc1

conformer,shape,ΔE (kJ/mol)
1,N2-C3-C4-O5 -136°; C3-C4-O5-C6 69°; N2-C3-C7-C8 -104°; C3-C7-C8-C9 85°,0.00
2,N2-C3-C4-O5 -137°; C3-C4-O5-C6 -173°; N2-C3-C7-C8 -119°; C3-C7-C8-C9 -106°,0.42
3,N2-C3-C4-O5 134°; C3-C4-O5-C6 171°; N2-C3-C7-C8 121°; C3-C7-C8-C9 107°,0.43
4,N2-C3-C4-O5 -137°; C3-C4-O5-C6 -179°; N2-C3-C7-C8 -112°; C3-C7-C8-C9 -130°,1.48
5,N2-C3-C4-O5 -128°; C3-C4-O5-C6 -179°; N2-C3-C7-C8 65°; C3-C7-C8-C9 50°,1.62

C/N=C(\COC)Cc1ccccc1

conformer,shape,ΔE (kJ/mol)
1,N2-C3-C4-O5 -156°; C3-C4-O5-C6 -171°; N2-C3-C7-C8 -110°; C3-C7-C8-C9 -111°,0.00
2,N2-C3-C4-O5 48°; C3-C4-O5-C6 64°; N2-C3-C7-C8 -107°; C3-C7-C8-C9 -108°,0.61
3,N2-C3-C4-O5 -140°; C3-C4-O5-C6 71°; N2-C3-C7-C8 -112°; C3-C7-C8-C9 -102°,1.79
4,N2-C3-C4-O5 140°; C3-C4-O5-C6 -79°; N2-C3-C7-C8 -91°; C3-C7-C8-C9 -116°,3.56
5,N2-C3-C4-O5 -65°; C3-C4-O5-C6 179°; N2-C3-C7-C8 -118°; C3-C7-C8-C9 -115°,4.37

O/N=C/c1ncnc(/N=C(\Cl)c2nnsn2)n1

conformer,shape,ΔE (kJ/mol)
1,H18-O1-N2-C3 -180°; N2-C3-C4-N5 180°; N7-C8-N9-C10 -94°; N9-C10-C12-N13 -1°,0.00
2,H18-O1-N2-C3 -180°; N2-C3-C4-N5 2°; N7-C8-N9-C10 -90°; N9-C10-C12-N13 1°,0.13
3,H18-O1-N2-C3 180°; N2-C3-C4-N5 -1°; N7-C8-N9-C10 93°; N9-C10-C12-N13 179°,1.05

O/N=C\c1ncnc(/N=C(/Cl)c2nnsn2)n1

conformer,shape,ΔE (kJ/mol)
1,H18-O1-N2-C3 0°; N2-C3-C4-N5 -1°; N7-C8-N9-C10 106°; N9-C10-C12-N13 -13°; hydrogen bond O1-H···N5 1.76 Å,0.00
2,H18-O1-N2-C3 0°; N2-C3-C4-N5 0°; N7-C8-N9-C10 92°; N9-C10-C12-N13 1°; hydrogen bond O1-H···N5 1.76 Å,0.33
3,H18-O1-N2-C3 0°; N2-C3-C4-N5 -179°; N7-C8-N9-C10 78°; N9-C10-C12-N13 15°; hydrogen bond O1-H···N17 1.77 Å,1.00
4,H18-O1-N2-C3 1°; N2-C3-C4-N5 178°; N7-C8-N9-C10 -98°; N9-C10-C12-N13 4°; hydrogen bond O1-H···N17 1.77 Å,1.56
5,H18-O1-N2-C3 1°; N2-C3-C4-N5 -1°; N7-C8-N9-C10 83°; N9-C10-C12-N13 -168°; hydrogen bond O1-H···N5 1.76 Å,2.79